Bond lengths and angles, computed (isolated molecules, atoms numbered as in the SMILES, hydrogens last)

C#CC/C=C/C=C/C(F)(F)F:

{"bond": "C1#C2", "length_angstrom": 1.205}
{"bond": "C2-C3", "length_angstrom": 1.460}
{"bond": "C3-C4", "length_angstrom": 1.502}
{"bond": "C4=C5", "length_angstrom": 1.337}
{"bond": "C5-C6", "length_angstrom": 1.451}
{"bond": "C6=C7", "length_angstrom": 1.336}
{"bond": "C7-C8", "length_angstrom": 1.488}
{"bond": "C8-F9", "length_angstrom": 1.336}
{"bond": "C8-F10", "length_angstrom": 1.342}
{"bond": "C8-F11", "length_angstrom": 1.342}
{"bond": "C1-H12", "length_angstrom": 1.062}
{"bond": "C3-H13", "length_angstrom": 1.093}
{"bond": "C3-H14", "length_angstrom": 1.093}
{"bond": "C4-H15", "length_angstrom": 1.085}
{"bond": "C5-H16", "length_angstrom": 1.084}
{"bond": "C6-H17", "length_angstrom": 1.083}
{"bond": "C7-H18", "length_angstrom": 1.081}

{"angle": "C1-C2-C3", "value_degrees": 179.5}
{"angle": "C2-C3-C4", "value_degrees": 114.5}
{"angle": "C3-C4-C5", "value_degrees": 125.5}
{"angle": "C4-C5-C6", "value_degrees": 122.2}
{"angle": "C5-C6-C7", "value_degrees": 123.3}
{"angle": "C6-C7-C8", "value_degrees": 122.9}
{"angle": "C7-C8-F9", "value_degrees": 112.9}
{"angle": "C7-C8-F10", "value_degrees": 111.3}
{"angle": "C7-C8-F11", "value_degrees": 111.3}
{"angle": "F9-C8-F10", "value_degrees": 107.2}
{"angle": "F9-C8-F11", "value_degrees": 107.2}
{"angle": "F10-C8-F11", "value_degrees": 106.5}

C#CC/C=C\C=C\C(F)(F)F:

{"bond": "C1#C2", "length_angstrom": 1.205}
{"bond": "C2-C3", "length_angstrom": 1.464}
{"bond": "C3-C4", "length_angstrom": 1.503}
{"bond": "C4=C5", "length_angstrom": 1.340}
{"bond": "C5-C6", "length_angstrom": 1.452}
{"bond": "C6=C7", "length_angstrom": 1.336}
{"bond": "C7-C8", "length_angstrom": 1.488}
{"bond": "C8-F9", "length_angstrom": 1.335}
{"bond": "C8-F10", "length_angstrom": 1.341}
{"bond": "C8-F11", "length_angstrom": 1.341}
{"bond": "C1-H12", "length_angstrom": 1.062}
{"bond": "C3-H13", "length_angstrom": 1.088}
{"bond": "C3-H14", "length_angstrom": 1.092}
{"bond": "C4-H15", "length_angstrom": 1.083}
{"bond": "C5-H16", "length_angstrom": 1.083}
{"bond": "C6-H17", "length_angstrom": 1.081}
{"bond": "C7-H18", "length_angstrom": 1.082}

{"angle": "C1-C2-C3", "value_degrees": 178.6}
{"angle": "C2-C3-C4", "value_degrees": 111.3}
{"angle": "C3-C4-C5", "value_degrees": 126.5}
{"angle": "C4-C5-C6", "value_degrees": 125.8}
{"angle": "C5-C6-C7", "value_degrees": 122.6}
{"angle": "C6-C7-C8", "value_degrees": 122.8}
{"angle": "C7-C8-F9", "value_degrees": 112.9}
{"angle": "C7-C8-F10", "value_degrees": 111.3}
{"angle": "C7-C8-F11", "value_degrees": 111.2}
{"angle": "F9-C8-F10", "value_degrees": 107.2}
{"angle": "F9-C8-F11", "value_degrees": 107.3}
{"angle": "F10-C8-F11", "value_degrees": 106.5}

C#CC/C=C\C=C/[C@H]1CO1:

{"bond": "C1#C2", "length_angstrom": 1.205}
{"bond": "C2-C3", "length_angstrom": 1.464}
{"bond": "C3-C4", "length_angstrom": 1.504}
{"bond": "C4=C5", "length_angstrom": 1.342}
{"bond": "C5-C6", "length_angstrom": 1.453}
{"bond": "C6=C7", "length_angstrom": 1.344}
{"bond": "C7-C8", "length_angstrom": 1.471}
{"bond": "C8-C9", "length_angstrom": 1.467}
{"bond": "C9-O10", "length_angstrom": 1.424}
{"bond": "O10-C8", "length_angstrom": 1.439}
{"bond": "C1-H11", "length_angstrom": 1.061}
{"bond": "C3-H12", "length_angstrom": 1.088}
{"bond": "C3-H13", "length_angstrom": 1.093}
{"bond": "C4-H14", "length_angstrom": 1.083}
{"bond": "C5-H15", "length_angstrom": 1.082}
{"bond": "C6-H16", "length_angstrom": 1.082}
{"bond": "C7-H17", "length_angstrom": 1.083}
{"bond": "C8-H18", "length_angstrom": 1.082}
{"bond": "C9-H19", "length_angstrom": 1.082}
{"bond": "C9-H20", "length_angstrom": 1.083}

{"angle": "C1-C2-C3", "value_degrees": 178.7}
{"angle": "C2-C3-C4", "value_degrees": 111.5}
{"angle": "C3-C4-C5", "value_degrees": 126.6}
{"angle": "C4-C5-C6", "value_degrees": 125.9}
{"angle": "C5-C6-C7", "value_degrees": 125.7}
{"angle": "C6-C7-C8", "value_degrees": 126.5}
{"angle": "C7-C8-C9", "value_degrees": 120.1}
{"angle": "C7-C8-O10", "value_degrees": 114.9}
{"angle": "C9-C8-O10", "value_degrees": 58.7}
{"angle": "C8-C9-O10", "value_degrees": 59.7}
{"angle": "C9-O10-C8", "value_degrees": 61.6}